## Calculated enthalpies of homolysis (isolated molecules, 298.15 K, some bonds left out, from a machine-learned potential, ±0.02 eV)

### C#Cc1c[nH]c2cc(Cl)ccc12

{"bond": "C-C", "radicals_formed": "[C]#C + Clc1ccc2[c]c[nH]c2c1", "enthalpy_of_homolysis_ev": 6.428}
{"bond": "C-Cl", "radicals_formed": "C#Cc1c[nH]c2c[c]ccc12 + chlorine atom, [Cl]", "enthalpy_of_homolysis_ev": 4.210}
{"bond": "C-H", "radicals_formed": "[C]#Cc1c[nH]c2cc(Cl)ccc12 + hydrogen atom, [H]", "enthalpy_of_homolysis_ev": 5.433}
{"bond": "C-H", "radicals_formed": "C#Cc1[c][nH]c2cc(Cl)ccc12 + hydrogen atom, [H]", "enthalpy_of_homolysis_ev": 5.218}
{"bond": "N-H", "radicals_formed": "C#CC1=C[N]c2cc(Cl)ccc21 + hydrogen atom, [H]", "enthalpy_of_homolysis_ev": 3.844}
{"bond": "C-H", "radicals_formed": "C#Cc1c[nH]c2[c]c(Cl)ccc12 + hydrogen atom, [H]", "enthalpy_of_homolysis_ev": 5.007}
{"bond": "C-H", "radicals_formed": "C#Cc1c[nH]c2cc(Cl)[c]cc12 + hydrogen atom, [H]", "enthalpy_of_homolysis_ev": 4.978}
{"bond": "C-H", "radicals_formed": "C#Cc1c[nH]c2cc(Cl)c[c]c12 + hydrogen atom, [H]", "enthalpy_of_homolysis_ev": 4.957}

### O=C(O)N1CC1Cl

{"bond": "C-O", "radicals_formed": "O=[C]N1CC1Cl + hydroxyl radical, [OH]", "enthalpy_of_homolysis_ev": 4.761}
{"bond": "C-N", "radicals_formed": "O=[C]O + ClC1C[N]1", "enthalpy_of_homolysis_ev": 3.851}
{"bond": "C-Cl", "radicals_formed": "O=C(O)N1[CH]C1 + chlorine atom, [Cl]", "enthalpy_of_homolysis_ev": 3.853}
{"bond": "O-H", "radicals_formed": "[O]C(=O)N1CC1Cl + hydrogen atom, [H]", "enthalpy_of_homolysis_ev": 4.766}
{"bond": "C-H", "radicals_formed": "O=C(O)N1[CH]C1Cl + hydrogen atom, [H]", "enthalpy_of_homolysis_ev": 4.694}
{"bond": "C-H", "radicals_formed": "O=C(O)N1C[C]1Cl + hydrogen atom, [H]", "enthalpy_of_homolysis_ev": 4.501}

### NC(=O)Cc1cccc(S)c1

{"bond": "C-N", "radicals_formed": "amino radical, [NH2] + O=[C]Cc1cccc(S)c1", "enthalpy_of_homolysis_ev": 4.327}
{"bond": "C-C", "radicals_formed": "N[C]=O + [CH2]c1cccc(S)c1", "enthalpy_of_homolysis_ev": 3.280}
{"bond": "C-C", "radicals_formed": "[CH2]C(N)=O + Sc1c[c]ccc1", "enthalpy_of_homolysis_ev": 4.336}
{"bond": "C-S", "radicals_formed": "NC(=O)Cc1c[c]ccc1 + sulfanyl radical, [SH]", "enthalpy_of_homolysis_ev": 3.805}
{"bond": "N-H", "radicals_formed": "[NH]C(=O)Cc1cccc(S)c1 + hydrogen atom, [H]", "enthalpy_of_homolysis_ev": 4.891}
{"bond": "C-H", "radicals_formed": "NC(=O)[CH]c1cccc(S)c1 + hydrogen atom, [H]", "enthalpy_of_homolysis_ev": 3.748}
{"bond": "C-H", "radicals_formed": "NC(=O)Cc1[c]ccc(S)c1 + hydrogen atom, [H]", "enthalpy_of_homolysis_ev": 4.929}
{"bond": "C-H", "radicals_formed": "NC(=O)Cc1c[c]cc(S)c1 + hydrogen atom, [H]", "enthalpy_of_homolysis_ev": 4.891}
{"bond": "C-H", "radicals_formed": "NC(=O)Cc1cc[c]c(S)c1 + hydrogen atom, [H]", "enthalpy_of_homolysis_ev": 4.911}
{"bond": "S-H", "radicals_formed": "NC(=O)Cc1cccc([S])c1 + hydrogen atom, [H]", "enthalpy_of_homolysis_ev": 3.523}
{"bond": "C-H", "radicals_formed": "NC(=O)Cc1[c]c(S)ccc1 + hydrogen atom, [H]", "enthalpy_of_homolysis_ev": 4.901}

### OCC(Cl)CO

{"bond": "C-O", "radicals_formed": "hydroxyl radical, [OH] + [CH2]C(Cl)CO", "enthalpy_of_homolysis_ev": 4.076}
{"bond": "C-C", "radicals_formed": "[CH2]O + OC[CH]Cl", "enthalpy_of_homolysis_ev": 3.784}
{"bond": "C-Cl", "radicals_formed": "OC[CH]CO + chlorine atom, [Cl]", "enthalpy_of_homolysis_ev": 3.768}
{"bond": "O-H", "radicals_formed": "[O]CC(Cl)CO + hydrogen atom, [H]", "enthalpy_of_homolysis_ev": 4.583}
{"bond": "C-H", "radicals_formed": "O[CH]C(Cl)CO + hydrogen atom, [H]", "enthalpy_of_homolysis_ev": 4.067}
{"bond": "C-H", "radicals_formed": "OC[C](Cl)CO + hydrogen atom, [H]", "enthalpy_of_homolysis_ev": 4.258}

### C#Cn1nccc1C(=O)N(C)c1c(O)cc(N(C)C)c(N)c1NO

{"bond": "C-N", "radicals_formed": "[C]#C + CN(C)c1cc(O)c(N(C)C(=O)C2=CC=N[N]2)c(NO)c1N", "enthalpy_of_homolysis_ev": 5.261}
{"bond": "C-C", "radicals_formed": "C#Cn1[c]ccn1 + CN(C)c1cc(O)c(N(C)[C]=O)c(NO)c1N", "enthalpy_of_homolysis_ev": 4.773}
{"bond": "C-N", "radicals_formed": "C#Cn1nccc1[C]=O + C[N]c1c(O)cc(N(C)C)c(N)c1NO", "enthalpy_of_homolysis_ev": 3.385}
{"bond": "C-N", "radicals_formed": "C#Cn1nccc1C(=O)[N]c1c(O)cc(N(C)C)c(N)c1NO + methyl radical, [CH3]", "enthalpy_of_homolysis_ev": 2.889}
{"bond": "C-N", "radicals_formed": "C#Cn1nccc1C(=O)[N]C + CN(C)c1cc(O)[c]c(NO)c1N", "enthalpy_of_homolysis_ev": 4.679}
{"bond": "C-O", "radicals_formed": "C#Cn1nccc1C(=O)N(C)c1[c]cc(N(C)C)c(N)c1NO + hydroxyl radical, [OH]", "enthalpy_of_homolysis_ev": 4.906}
{"bond": "C-N", "radicals_formed": "C#Cn1nccc1C(=O)N(C)c1c(O)c[c]c(N)c1NO + C[N]C", "enthalpy_of_homolysis_ev": 4.141}
{"bond": "C-N", "radicals_formed": "C#Cn1nccc1C(=O)N(C)c1c(O)cc([N]C)c(N)c1NO + methyl radical, [CH3]", "enthalpy_of_homolysis_ev": 2.800}
{"bond": "C-N", "radicals_formed": "C#Cn1nccc1C(=O)N(C)c1c(NO)[c]c(N(C)C)cc1O + amino radical, [NH2]", "enthalpy_of_homolysis_ev": 4.411}
{"bond": "C-N", "radicals_formed": "C#Cn1nccc1C(=O)N(C)c1[c]c(N)c(N(C)C)cc1O + [NH]O", "enthalpy_of_homolysis_ev": 3.756}
{"bond": "N-O", "radicals_formed": "C#Cn1nccc1C(=O)N(C)c1c(O)cc(N(C)C)c(N)c1[NH] + hydroxyl radical, [OH]", "enthalpy_of_homolysis_ev": 1.887}
{"bond": "C-H", "radicals_formed": "[C]#Cn1nccc1C(=O)N(C)c1c(O)cc(N(C)C)c(N)c1NO + hydrogen atom, [H]", "enthalpy_of_homolysis_ev": 5.346}
{"bond": "C-H", "radicals_formed": "C#Cn1n[c]cc1C(=O)N(C)c1c(O)cc(N(C)C)c(N)c1NO + hydrogen atom, [H]", "enthalpy_of_homolysis_ev": 5.085}
{"bond": "C-H", "radicals_formed": "C#Cn1nc[c]c1C(=O)N(C)c1c(O)cc(N(C)C)c(N)c1NO + hydrogen atom, [H]", "enthalpy_of_homolysis_ev": 5.243}
{"bond": "C-H", "radicals_formed": "C#Cn1nccc1C(=O)N([CH2])c1c(O)cc(N(C)C)c(N)c1NO + hydrogen atom, [H]", "enthalpy_of_homolysis_ev": 4.120}
{"bond": "O-H", "radicals_formed": "C#Cn1nccc1C(=O)N(C)c1c([O])cc(N(C)C)c(N)c1NO + hydrogen atom, [H]", "enthalpy_of_homolysis_ev": 3.535}
{"bond": "C-H", "radicals_formed": "C#Cn1nccc1C(=O)N(C)c1c(O)[c]c(N(C)C)c(N)c1NO + hydrogen atom, [H]", "enthalpy_of_homolysis_ev": 4.996}
{"bond": "C-H", "radicals_formed": "C#Cn1nccc1C(=O)N(C)c1c(O)cc(N([CH2])C)c(N)c1NO + hydrogen atom, [H]", "enthalpy_of_homolysis_ev": 4.022}
{"bond": "N-H", "radicals_formed": "C#Cn1nccc1C(=O)N(C)c1c(O)cc(N(C)C)c([NH])c1NO + hydrogen atom, [H]", "enthalpy_of_homolysis_ev": 3.571}
{"bond": "N-H", "radicals_formed": "C#Cn1nccc1C(=O)N(C)c1c(O)cc(N(C)C)c(N)c1[N]O + hydrogen atom, [H]", "enthalpy_of_homolysis_ev": 3.167}
{"bond": "O-H", "radicals_formed": "C#Cn1nccc1C(=O)N(C)c1c(O)cc(N(C)C)c(N)c1N[O] + hydrogen atom, [H]", "enthalpy_of_homolysis_ev": 3.234}

### N#CCOC(=O)C(O)c1ccccc1

{"bond": "C-C", "radicals_formed": "[C]#N + [CH2]OC(=O)C(O)c1ccccc1", "enthalpy_of_homolysis_ev": 4.946}
{"bond": "C-O", "radicals_formed": "N#CC[O] + O=[C]C(O)c1ccccc1", "enthalpy_of_homolysis_ev": 4.394}
{"bond": "C-C", "radicals_formed": "N#CCO[C]=O + O[CH]c1ccccc1", "enthalpy_of_homolysis_ev": 3.442}
{"bond": "C-O", "radicals_formed": "N#CCOC(=O)[CH]c1ccccc1 + hydroxyl radical, [OH]", "enthalpy_of_homolysis_ev": 3.402}
{"bond": "C-C", "radicals_formed": "N#CCOC(=O)[CH]O + phenyl radical, [c]1ccccc1", "enthalpy_of_homolysis_ev": 3.777}
{"bond": "C-H", "radicals_formed": "N#C[CH]OC(=O)C(O)c1ccccc1 + hydrogen atom, [H]", "enthalpy_of_homolysis_ev": 3.953}
{"bond": "C-H", "radicals_formed": "N#CCOC(=O)[C](O)c1ccccc1 + hydrogen atom, [H]", "enthalpy_of_homolysis_ev": 3.291}
{"bond": "O-H", "radicals_formed": "N#CCOC(=O)C([O])c1ccccc1 + hydrogen atom, [H]", "enthalpy_of_homolysis_ev": 4.769}
{"bond": "C-H", "radicals_formed": "N#CCOC(=O)C(O)c1[c]cccc1 + hydrogen atom, [H]", "enthalpy_of_homolysis_ev": 4.904}
{"bond": "C-H", "radicals_formed": "N#CCOC(=O)C(O)c1c[c]ccc1 + hydrogen atom, [H]", "enthalpy_of_homolysis_ev": 4.898}
{"bond": "C-H", "radicals_formed": "N#CCOC(=O)C(O)c1cc[c]cc1 + hydrogen atom, [H]", "enthalpy_of_homolysis_ev": 4.905}